Isomers (computed, gas phase, 298.15 K, ±0.2 kcal/mol):

**C10H11ClO2**

isomer: relative enthalpy (kcal/mol)
C=C(CCl)CO/C=C/c1ccco1: 0.7
C=C(CCl)CO/C=C\c1ccco1: 0.0

**C7H14O2**

CC(C)(C)/C=C\COO: 4.6
CC(C)(C)/C=C/COO: 0.0

**C6H12O2Si**

C[Si](C)(C)/C=C/C(=O)O: 0.4
C[Si](C)(C)/C=C\C(=O)O: 0.0

**C8H11F3O4**

COC(=O)[C@H]1C[C@H](OC(F)F)C[C@H](F)O1: 3.5
COC(=O)[C@H]1C[C@@H](OC(F)F)C[C@@H](F)O1: 3.4
COC(=O)[C@H]1C[C@H](OC(F)F)C[C@@H](F)O1: 1.1
COC(=O)[C@H]1C[C@@H](OC(F)F)C[C@H](F)O1: 0.0

**C4H9NO3S**

C[S@](=O)/C(CCO)=N/O: 0.4
C[S@](=O)/C(CCO)=N\O: 0.0

**C7H12F2N2**

FC(F)[C@H]1CC[C@H]2NC[C@@H]2N1: 11.2
FC(F)[C@H]1CC[C@@H]2NC[C@H]2N1: 8.8
FC(F)[C@H]1CC[C@@H]2NC[C@@H]2N1: 0.9
FC(F)[C@H]1CC[C@H]2NC[C@H]2N1: 0.0